# Calculated dissociation curves (gas phase, molecules kept rigid in the shapes that they have in contact, zero with the same shapes far apart, from a machine-learned potential, ±0.1 kcal/mol)

## C#C[C@@H](C)O and CC(=O)O, O···H

| distance (Å) | interaction energy (kcal/mol) |
| --- | --- |
| 1.37 | -1.8 |
| 1.57 | -8.3 |
| 1.77 | -9.7 |
| 1.97 | -9.0 |
| 2.17 | -7.7 |
| 2.47 | -5.6 |
| 2.77 | -4.0 |
| 3.27 | -2.3 |
| 3.77 | -1.4 |
| 4.77 | -0.5 |
| 5.77 | -0.2 |
| 7.77 | -0.1 |

## COCC=O and c1cnc[nH]1, O···H

| distance (Å) | interaction energy (kcal/mol) |
| --- | --- |
| 1.66 | -3.2 |
| 1.86 | -6.5 |
| 2.06 | -7.2 |
| 2.26 | -6.8 |
| 2.46 | -6.0 |
| 2.76 | -4.7 |
| 3.06 | -3.6 |
| 3.56 | -2.3 |
| 4.06 | -1.6 |
| 5.06 | -0.8 |
| 6.06 | -0.4 |
| 8.06 | -0.2 |

## C#CC[SiH3] and Oc1ccccc1, Si···C

| distance (Å) | interaction energy (kcal/mol) |
| --- | --- |
| 3.63 | -3.4 |
| 3.83 | -5.9 |
| 4.03 | -6.5 |
| 4.23 | -6.2 |
| 4.43 | -5.5 |
| 4.73 | -4.3 |
| 5.03 | -3.2 |
| 5.53 | -2.0 |
| 6.03 | -1.2 |
| 7.03 | -0.5 |
| 8.03 | -0.2 |
| 10.03 | -0.1 |

## F[C@@H]1C=N1 and CNC, H···N

| distance (Å) | interaction energy (kcal/mol) |
| --- | --- |
| 1.78 | -2.4 |
| 1.98 | -5.1 |
| 2.18 | -5.7 |
| 2.38 | -5.4 |
| 2.58 | -4.7 |
| 2.88 | -3.7 |
| 3.18 | -2.8 |
| 3.68 | -1.7 |
| 4.18 | -1.1 |
| 5.18 | -0.5 |
| 6.18 | -0.3 |
| 8.18 | -0.1 |

## C[C@@H](N)N=O and CN(C)C, H···N

| distance (Å) | interaction energy (kcal/mol) |
| --- | --- |
| 1.71 | -2.4 |
| 1.91 | -5.5 |
| 2.11 | -6.2 |
| 2.31 | -5.8 |
| 2.51 | -5.0 |
| 2.81 | -3.8 |
| 3.11 | -2.8 |
| 3.61 | -1.6 |
| 4.11 | -1.0 |
| 5.11 | -0.4 |
| 6.11 | -0.2 |
| 8.11 | 0.0 |

## OC[C@@H](Br)CCl and ClC(Cl)Cl, C···Cl

| distance (Å) | interaction energy (kcal/mol) |
| --- | --- |
| 3.24 | -1.7 |
| 3.44 | -4.2 |
| 3.64 | -4.7 |
| 3.84 | -4.4 |
| 4.04 | -3.9 |
| 4.34 | -2.9 |
| 4.64 | -2.2 |
| 5.14 | -1.3 |
| 5.64 | -0.8 |
| 6.64 | -0.4 |
| 7.64 | -0.2 |
| 9.64 | -0.1 |